## Deprotonation enthalpies, calculated (gas phase, 298.15 K, from a machine-learned potential, ±2 kJ/mol)

### CNc1ccc2c(c1)CC(OC(F)(F)F)CC2

ion formed	atom	deprotonation enthalpy (kJ/mol)
C[N-]c1ccc2c(c1)CC(OC(F)(F)F)CC2	N	1506.2

### NC1CCC(CO)C1

ion formed	atom	deprotonation enthalpy (kJ/mol)
NC1CCC(C[O-])C1	O	1543.7

### CN(C=CS(C)(=O)=O)Cc1ccc(N)cc1

ion formed	atom	deprotonation enthalpy (kJ/mol)
CN(C=CS(C)(=O)=O)Cc1ccc([NH-])cc1	N	1485.0
[CH2-]S(=O)(=O)C=CN(C)Cc1ccc(N)cc1	C	1563.1

### Nc1ncnc2cc(C(F)(F)F)ccc12

ion formed	atom	deprotonation enthalpy (kJ/mol)
[NH-]c1ncnc2cc(C(F)(F)F)ccc12	N	1411.8

### CC(=O)c1ccnc(F)n1

ion formed	atom	deprotonation enthalpy (kJ/mol)
[CH2-]C(=O)c1ccnc(F)n1	C	1466.9

### C1CC(C2CO2)=NN1

ion formed	atom	deprotonation enthalpy (kJ/mol)
C1CC(C2CO2)=N[N-]1	N	1530.4

### CC(C)(C)c1ccccc1C(N)=O

ion formed	atom	deprotonation enthalpy (kJ/mol)
CC(C)(C)c1ccccc1C([NH-])=O	N	1478.6

### NC(O)([SiH3])Cc1ccc(Cl)cc1

ion formed	atom	deprotonation enthalpy (kJ/mol)
NC([O-])([SiH3])Cc1ccc(Cl)cc1	O	1481.3
[NH-]C(O)([SiH3])Cc1ccc(Cl)cc1	N	1532.8

### C#CC1CNC1=O

ion formed	atom	deprotonation enthalpy (kJ/mol)
C#CC1C[N-]C1=O	N	1474.0
C#C[C-]1CNC1=O	C	1492.2
[C-]#CC1CNC1=O	C	1561.3

### CC(=O)Nc1ccnc(C=Nc2nncs2)c1

ion formed	atom	deprotonation enthalpy (kJ/mol)
CC(=O)[N-]c1ccnc(C=Nc2nncs2)c1	N	1401.9
[CH2-]C(=O)Nc1ccnc(C=Nc2nncs2)c1	C	1484.8

### N#Cc1ccc(CO)[nH]1

ion formed	atom	deprotonation enthalpy (kJ/mol)
N#Cc1ccc(CO)[n-]1	N	1389.4
N#Cc1ccc(C[O-])[nH]1	O	1473.4